**Calculated conformers (gas phase, atoms numbered as in the SMILES, hydrogens last, from a machine-learned potential, ±0.4 kJ/mol)**

**OC[C@H](Br)C(F)(F)F**

conformer,shape,relative energy (kJ/mol)
1,H9-O1-C2-C3 65°; O1-C2-C3-Br4 -64°; C2-C3-C5-F6 -180°,0.0
2,H9-O1-C2-C3 -70°; O1-C2-C3-Br4 -163°; C2-C3-C5-F6 -177°,3.6
3,H9-O1-C2-C3 62°; O1-C2-C3-Br4 54°; C2-C3-C5-F6 59°,8.4
4,H9-O1-C2-C3 173°; O1-C2-C3-Br4 -70°; C2-C3-C5-F6 57°,9.1
5,H9-O1-C2-C3 -75°; O1-C2-C3-Br4 -63°; C2-C3-C5-F6 57°,11.1

**CCO[C@]1(Br)CCC[C@@H]2C[C@]21/C=N/O**

conformer,shape,relative energy (kJ/mol)
1,C1-C2-O3-C4 -168°; C2-O3-C4-Br5 -65°; C10-C11-C12-N13 -8°; C12-N13-O14-H30 -179°,0.0
2,C1-C2-O3-C4 -160°; C2-O3-C4-Br5 -66°; C10-C11-C12-N13 -117°; C12-N13-O14-H30 -180°; O3 on C4 equatorial; Br5 on C4 axial; C10 on C9 equatorial; C10 on C11 equatorial; C12 on C11 axial,12.7

**CS/C(=C\CC(C)=O)C1CC1**

conformer,shape,relative energy (kJ/mol)
1,C1-S2-C3-C4 -155°; C3-C4-C5-C6 -103°; C4-C5-C6-C7 80°; S2-C3-C9-C10 143°,0.0
2,C1-S2-C3-C4 -118°; C3-C4-C5-C6 61°; C4-C5-C6-C7 -159°; S2-C3-C9-C10 -94°,1.6
3,C1-S2-C3-C4 -152°; C3-C4-C5-C6 -112°; C4-C5-C6-C7 168°; S2-C3-C9-C10 71°,3.7
4,C1-S2-C3-C4 158°; C3-C4-C5-C6 -107°; C4-C5-C6-C7 59°; S2-C3-C9-C10 -143°,4.0

**CS(=O)(=O)C(=O)CCC(=O)C1CCC1**

conformer,shape,relative energy (kJ/mol)
1,C1-S2-C5-O6 0°; S2-C5-C7-C8 47°; C5-C7-C8-C9 55°; C7-C8-C9-O10 -4°; C8-C9-C11-C12 172°,0.0
2,C1-S2-C5-O6 -5°; S2-C5-C7-C8 44°; C5-C7-C8-C9 59°; C7-C8-C9-O10 3°; C8-C9-C11-C12 -152°,1.3
3,C1-S2-C5-O6 42°; S2-C5-C7-C8 136°; C5-C7-C8-C9 -58°; C7-C8-C9-O10 14°; C8-C9-C11-C12 -177°,2.3
4,C1-S2-C5-O6 -16°; S2-C5-C7-C8 -160°; C5-C7-C8-C9 64°; C7-C8-C9-O10 -6°; C8-C9-C11-C12 177°,2.5

**CCCOCOCC#N**

conformer,shape,relative energy (kJ/mol)
1,C1-C2-C3-O4 -63°; C2-C3-O4-C5 176°; C3-O4-C5-O6 -71°; O4-C5-O6-C7 -62°; C5-O6-C7-C8 -67°,0.0
2,C1-C2-C3-O4 -62°; C2-C3-O4-C5 -177°; C3-O4-C5-O6 71°; O4-C5-O6-C7 60°; C5-O6-C7-C8 -86°,0.5
3,C1-C2-C3-O4 62°; C2-C3-O4-C5 -178°; C3-O4-C5-O6 -71°; O4-C5-O6-C7 -64°; C5-O6-C7-C8 -68°,0.7
4,C1-C2-C3-O4 62°; C2-C3-O4-C5 168°; C3-O4-C5-O6 70°; O4-C5-O6-C7 62°; C5-O6-C7-C8 -90°,1.4
5,C1-C2-C3-O4 -180°; C2-C3-O4-C5 -86°; C3-O4-C5-O6 -73°; O4-C5-O6-C7 -63°; C5-O6-C7-C8 -70°,4.9

**COC(=O)CCC(=O)C(N)=O**

conformer,shape,relative energy (kJ/mol)
1,C1-O2-C3-O4 0°; O2-C3-C5-C6 -168°; C3-C5-C6-C7 67°; C5-C6-C7-O8 6°; C6-C7-C9-N10 178°,0.0
2,C1-O2-C3-O4 0°; O2-C3-C5-C6 172°; C3-C5-C6-C7 -67°; C5-C6-C7-O8 -10°; C6-C7-C9-N10 -178°,0.0
3,C1-O2-C3-O4 0°; O2-C3-C5-C6 -180°; C3-C5-C6-C7 -180°; C5-C6-C7-O8 0°; C6-C7-C9-N10 179°,5.4
4,C1-O2-C3-O4 -2°; O2-C3-C5-C6 -22°; C3-C5-C6-C7 -62°; C5-C6-C7-O8 -4°; C6-C7-C9-N10 -180°,5.5
5,C1-O2-C3-O4 -1°; O2-C3-C5-C6 -88°; C3-C5-C6-C7 -178°; C5-C6-C7-O8 0°; C6-C7-C9-N10 -179°,8.7